Deprotonation enthalpy by substituent, computed (isolated molecules, 298.15 K, ±0.6 kcal/mol)

substituent,molecule,product,deprotonation enthalpy (kcal/mol)
carboxy,O=C(O)CNC(=O)c1cccc(C(=O)O)c1,O=C(O)C[N-]C(=O)c1cccc(C(=O)O)c1,328.8
methylsulfonyl,CS(=O)(=O)CNC(=O)c1cccc(C(=O)O)c1,CS(=O)(=O)C[N-]C(=O)c1cccc(C(=O)O)c1,332.4
cyano,N#CCNC(=O)c1cccc(C(=O)O)c1,N#CC[N-]C(=O)c1cccc(C(=O)O)c1,333.2
nitro,O=C(O)c1cccc(C(=O)NC[N+](=O)[O-])c1,O=C(O)c1cccc(C(=O)[N-]C[N+](=O)[O-])c1,334.3
bromo,O=C(O)c1cccc(C(=O)NCBr)c1,O=C(O)c1cccc(C(=O)[N-]CBr)c1,336.7
carbamoyl,NC(=O)CNC(=O)c1cccc(C(=O)O)c1,NC(=O)C[N-]C(=O)c1cccc(C(=O)O)c1,336.9
trifluoromethyl,O=C(O)c1cccc(C(=O)NCC(F)(F)F)c1,O=C(O)c1cccc(C(=O)[N-]CC(F)(F)F)c1,338.0
chloro,O=C(O)c1cccc(C(=O)NCCl)c1,O=C(O)c1cccc(C(=O)[N-]CCl)c1,338.0
hydroxymethyl,O=C(O)c1cccc(C(=O)NCCO)c1,O=C(O)c1cccc(C(=O)[N-]CCO)c1,340.0
acetamido,CC(=O)NCNC(=O)c1cccc(C(=O)O)c1,CC(=O)NC[N-]C(=O)c1cccc(C(=O)O)c1,340.4
mercapto,O=C(O)c1cccc(C(=O)NCS)c1,O=C(O)c1cccc(C(=O)[N-]CS)c1,340.4
formyl,O=CCNC(=O)c1cccc(C(=O)O)c1,O=CC[N-]C(=O)c1cccc(C(=O)O)c1,340.8
fluoro,O=C(O)c1cccc(C(=O)NCF)c1,O=C(O)c1cccc(C(=O)[N-]CF)c1,341.3
acetyl,CC(=O)CNC(=O)c1cccc(C(=O)O)c1,CC(=O)C[N-]C(=O)c1cccc(C(=O)O)c1,341.3
hydroxy,O=C(O)c1cccc(C(=O)NCO)c1,O=C(O)c1cccc(C(=O)[N-]CO)c1,342.3
methylthio,CSCNC(=O)c1cccc(C(=O)O)c1,CSC[N-]C(=O)c1cccc(C(=O)O)c1,342.7
ethynyl,C#CCNC(=O)c1cccc(C(=O)O)c1,C#CC[N-]C(=O)c1cccc(C(=O)O)c1,343.0
acetoxy,CC(=O)OCNC(=O)c1cccc(C(=O)O)c1,CC(=O)OC[N-]C(=O)c1cccc(C(=O)O)c1,343.6
methoxycarbonyl,COC(=O)CNC(=O)c1cccc(C(=O)O)c1,COC(=O)C[N-]C(=O)c1cccc(C(=O)O)c1,344.8
dimethylamino,CN(C)CNC(=O)c1cccc(C(=O)O)c1,CN(C)C[N-]C(=O)c1cccc(C(=O)O)c1,345.5
amino,NCNC(=O)c1cccc(C(=O)O)c1,NC[N-]C(=O)c1cccc(C(=O)O)c1,345.6
methoxy,COCNC(=O)c1cccc(C(=O)O)c1,COC[N-]C(=O)c1cccc(C(=O)O)c1,345.7
vinyl,C=CCNC(=O)c1cccc(C(=O)O)c1,C=CC[N-]C(=O)c1cccc(C(=O)O)c1,346.2
cyclopropyl,O=C(O)c1cccc(C(=O)NCC2CC2)c1,O=C(O)c1cccc(C(=O)[N-]CC2CC2)c1,346.8
aminomethyl,NCCNC(=O)c1cccc(C(=O)O)c1,NCC[N-]C(=O)c1cccc(C(=O)O)c1,347.1
tert-butyl,CC(C)(C)CNC(=O)c1cccc(C(=O)O)c1,CC(C)(C)C[N-]C(=O)c1cccc(C(=O)O)c1,347.2
isopropyl,CC(C)CNC(=O)c1cccc(C(=O)O)c1,CC(C)C[N-]C(=O)c1cccc(C(=O)O)c1,347.8
ethyl,CCCNC(=O)c1cccc(C(=O)O)c1,CCC[N-]C(=O)c1cccc(C(=O)O)c1,347.9
methyl,CCNC(=O)c1cccc(C(=O)O)c1,CC[N-]C(=O)c1cccc(C(=O)O)c1,348.6
H,CNC(=O)c1cccc(C(=O)O)c1,C[N-]C(=O)c1cccc(C(=O)O)c1,349.2